Proton affinities of N#CCC=Cc1cccc(CO)c1 (computed, isolated molecules, 298.15 K, from a machine-learned potential, ±2 kJ/mol)

ion formed	atom	proton affinity (kJ/mol)
N#CCC=Cc1cccc(C[OH2+])c1	O	872
[NH+]#CCC=Cc1cccc(CO)c1	N	809